Calculated conformers (isolated molecules, atoms numbered as in the SMILES, hydrogens last, machine-learned potential, ±0.1 kcal/mol)

FN1CCC(S)CC1

conformer,shape,energy above the lowest (kcal/mol)
1,C4-C5-S6-H14 63°; F1 on N2 equatorial; S6 on C5 equatorial,0.00
2,C4-C5-S6-H14 -63°; F1 on N2 equatorial; S6 on C5 equatorial,0.40
3,C4-C5-S6-H14 63°; F1 on N2 axial; S6 on C5 equatorial,0.90
4,C4-C5-S6-H14 -59°; F1 on N2 axial; S6 on C5 equatorial,1.34
5,C4-C5-S6-H14 66°,7.18

CCC[C@H](C)c1ccccc1Cl

conformer,shape,energy above the lowest (kcal/mol)
1,C1-C2-C3-C4 179°; C2-C3-C4-C5 -175°; C3-C4-C6-C7 63°,0.00
2,C1-C2-C3-C4 60°; C2-C3-C4-C5 180°; C3-C4-C6-C7 52°,0.09
3,C1-C2-C3-C4 -176°; C2-C3-C4-C5 -63°; C3-C4-C6-C7 96°,0.34
4,C1-C2-C3-C4 178°; C2-C3-C4-C5 64°; C3-C4-C6-C7 99°,0.70
5,C1-C2-C3-C4 175°; C2-C3-C4-C5 178°; C3-C4-C6-C7 -119°,1.41

[SiH3]CSSCC1CCC1

conformer,shape,energy above the lowest (kcal/mol)
1,Si1-C2-S3-S4 -180°; C2-S3-S4-C5 -94°; S3-S4-C5-C6 66°; S4-C5-C6-C7 64°,0.00
2,Si1-C2-S3-S4 -172°; C2-S3-S4-C5 94°; S3-S4-C5-C6 -64°; S4-C5-C6-C7 -170°,0.04
3,Si1-C2-S3-S4 -179°; C2-S3-S4-C5 -85°; S3-S4-C5-C6 -68°; S4-C5-C6-C7 -172°,0.10
4,Si1-C2-S3-S4 -75°; C2-S3-S4-C5 -87°; S3-S4-C5-C6 -68°; S4-C5-C6-C7 -172°,0.47
5,Si1-C2-S3-S4 178°; C2-S3-S4-C5 -93°; S3-S4-C5-C6 60°; S4-C5-C6-C7 166°,0.60

C#CC[P@](CO)[C@]1(Cl)C[C@H]2NCCC[C@H]21

conformer,shape,energy above the lowest (kcal/mol)
1,C2-C3-P4-C5 169°; C3-P4-C5-O6 -39°; P4-C5-O6-H21 -53°; C3-P4-C7-Cl8 42°,0.00
2,C2-C3-P4-C5 -179°; C3-P4-C5-O6 -34°; P4-C5-O6-H21 -59°; C3-P4-C7-Cl8 48°,0.52
3,C2-C3-P4-C5 169°; C3-P4-C5-O6 177°; P4-C5-O6-H21 -58°; C3-P4-C7-Cl8 45°,1.14
4,C2-C3-P4-C5 -75°; C3-P4-C5-O6 172°; P4-C5-O6-H21 -62°; C3-P4-C7-Cl8 48°,1.54
5,C2-C3-P4-C5 -177°; C3-P4-C5-O6 78°; P4-C5-O6-H21 58°; C3-P4-C7-Cl8 50°,1.62

C#CC[P@](CO)[C@]1(Cl)C[C@H]2NCCC[C@@H]21

conformer,shape,energy above the lowest (kcal/mol)
1,C2-C3-P4-C5 -61°; C3-P4-C5-O6 91°; P4-C5-O6-H21 -64°; C3-P4-C7-Cl8 53°; C9 on C10 equatorial; C7 on C15 equatorial,0.00
2,C2-C3-P4-C5 -178°; C3-P4-C5-O6 76°; P4-C5-O6-H21 59°; C3-P4-C7-Cl8 50°; C9 on C10 equatorial; C7 on C15 equatorial,0.91
3,C2-C3-P4-C5 -177°; C3-P4-C5-O6 177°; P4-C5-O6-H21 -58°; C3-P4-C7-Cl8 52°; C9 on C10 equatorial; C7 on C15 equatorial,2.11
4,C2-C3-P4-C5 -66°; C3-P4-C5-O6 -50°; P4-C5-O6-H21 175°; C3-P4-C7-Cl8 165°; C9 on C10 equatorial; C7 on C15 equatorial,3.22
5,C2-C3-P4-C5 45°; C3-P4-C5-O6 -65°; P4-C5-O6-H21 60°; C3-P4-C7-Cl8 170°; C9 on C10 equatorial; C7 on C15 equatorial,3.26

C#CC[P@](CO)[C@]1(Cl)C[C@@H]2NCCC[C@H]21

conformer,shape,energy above the lowest (kcal/mol)
1,C2-C3-P4-C5 171°; C3-P4-C5-O6 -37°; P4-C5-O6-H21 -56°; C3-P4-C7-Cl8 44°; C9 on C10 equatorial; C7 on C15 equatorial,0.00
2,C2-C3-P4-C5 -74°; C3-P4-C5-O6 -37°; P4-C5-O6-H21 -57°; C3-P4-C7-Cl8 47°; C9 on C10 equatorial; C7 on C15 equatorial,0.11
3,C2-C3-P4-C5 33°; C3-P4-C5-O6 171°; P4-C5-O6-H21 -51°; C3-P4-C7-Cl8 -78°; C9 on C10 equatorial; C7 on C15 equatorial,1.18
4,C2-C3-P4-C5 175°; C3-P4-C5-O6 77°; P4-C5-O6-H21 59°; C3-P4-C7-Cl8 49°; C9 on C10 equatorial; C7 on C15 equatorial,1.20
5,C2-C3-P4-C5 -73°; C3-P4-C5-O6 174°; P4-C5-O6-H21 -54°; C3-P4-C7-Cl8 -80°; C9 on C10 equatorial; C7 on C15 equatorial,1.60